**Reaction energies (calculated, gas phase, 298.15 K, machine-learned potential, ±0.03 eV)**

| reaction | type | heat of reaction (eV) | ΔG (eV) |
| --- | --- | --- | --- |
| C=CC(F)NC=CCF + C (methane) → C=C (ethylene) + CC(F)NC=CCF | exchange of groups with methane | 0.130 | 0.097 |
| C=CC(N)NC=CCl + C (methane) → C=CC (propene) + NCNC=CCl | exchange of groups with methane | 0.268 | 0.150 |
| C=CC(S)NC=CCO + Br (hydrogen bromide) → C=CC(S)NC(Br)CCO | addition of hydrogen bromide to the C=C bond | -0.658 | -0.171 |
| C=CCNC=CB(O)O + O (water) → C=CCNCC(O)B(O)O | addition of water to the C=C bond | 0.026 | 0.499 |
| C=CCNC=CBr + C=CC=C (1,3-butadiene) → BrC=CNCC1CC=CCC1 | Diels-Alder reaction with 1,3-butadiene | -1.741 | -1.097 |
| C=CCNC=CC + C=CC=C (1,3-butadiene) → C=CCNC1CC=CCC1C | Diels-Alder reaction with 1,3-butadiene | -1.536 | -0.888 |
| C=CCNC=CC#CC + C (methane) → C=CC (propene) + CC#CC=CNC | exchange of groups with methane | 0.197 | 0.081 |
| C=CCNC=CC(=C)C + ClCl (chlorine) → C=CCNC=CC(=C)CCl + Cl (hydrogen chloride) | chlorination of a saturated carbon | -1.186 | -1.159 |
| C=CCNC=CC(=O)O + [H][H] (hydrogen) → CCCNC=CC(=O)O | hydrogenation of the C=C bond | -1.323 | -0.964 |
| C=CCNC=CC1CC1 + BrBr (bromine) → C=CCNC(Br)C(Br)C1CC1 | addition of bromine to the C=C bond | -1.337 | -0.831 |
| C=CCNC=CC1CO1 + BrBr (bromine) → BrCC(Br)CNC=CC1CO1 | addition of bromine to the C=C bond | -1.272 | -0.754 |
| C=CCNC=CC=O + O (water) → C=CCNC=CC(O)O | hydration of the carbonyl group | 0.244 | 0.713 |